Calculated positions (nm), displacements from the relaxed shape (nm), forces (kJ/mol/nm, ±9) and work on the way back, half of force times distance (kJ/mol), distorted molecules. Atoms in the order of the SMILES, hydrogens last

# O=C(O)CCOCOCC(F)(F)F

{"atoms": ["O", "C", "O", "C", "C", "O", "C", "O", "C", "C", "F", "F", "F", "H", "H", "H", "H", "H", "H", "H", "H", "H"],
 "positions": [[-0.089, 0.3455, 0.0041], [-0.026, 0.2931, -0.083], [0.0004, 0.3619, -0.2004], [0.0589, 0.173, -0.086], [0.0481, 0.1011, 0.0479], [0.1305, -0.0041, 0.0444], [0.106, -0.0966, 0.1513], [-0.0175, -0.1693, 0.1443], [-0.0179, -0.2572, 0.0383], [-0.1326, -0.226, -0.0422], [-0.2547, -0.2341, 0.0253], [-0.136, -0.1089, -0.0965], [-0.1487, -0.3205, -0.1357], [-0.0562, 0.4399, -0.1979], [0.1663, 0.1973, -0.1059], [0.0192, 0.1016, -0.1617], [0.0807, 0.1636, 0.1431], [-0.0621, 0.0715, 0.0675], [0.1054, -0.0425, 0.2432], [0.1912, -0.1684, 0.1516], [0.0726, -0.2578, -0.0204], [-0.0332, -0.3621, 0.08]],
 "displacements": [[-0.0034, 0.0022, 0.0025], [-0.0074, -0.0059, 0.005], [0.0062, 0.0007, 0.0064], [-0.0009, 0.0017, -0.0025], [0.0038, -0.0004, -0.0015], [0.0024, 0.0096, -0.0015], [-0.0025, 0.0006, -0.0037], [-0.0042, -0.0015, -0.0048], [0.0019, 0.0025, -0.0047], [0.0081, 0.0045, 0.0007], [-0.0009, 0.0008, -0.0018], [-0.0022, 0.0013, 0.004], [0.0007, 0.0011, 0.005], [0.0032, -0.0014, 0.0035], [0.0018, 0.003, -0.0027], [-0.0069, -0.0052, 0.003], [0.0055, -0.0032, 0.0117], [-0.0026, -0.0013, 0.0018], [0.0016, -0.0013, -0.0052], [-0.0016, -0.0018, -0.0039], [0.0048, -0.0036, 0.0013], [-0.0022, -0.001, -0.0016]],
 "forces": [[-491.0, -765.0, 335.0], [1406.0, 2411.0, -1496.0], [-714.0, -375.0, 273.0], [113.0, -1592.0, 1041.0], [-2246.0, 2514.0, 2279.0], [1074.0, -3944.0, 402.0], [566.0, -425.0, -789.0], [1643.0, 1740.0, 682.0], [501.0, -2296.0, 1814.0], [-4367.0, -1529.0, -682.0], [1484.0, 110.0, 281.0], [673.0, 1347.0, -826.0], [590.0, -20.0, -727.0], [65.0, 94.0, -2.0], [-1063.0, -21.0, -101.0], [507.0, 598.0, 252.0], [-822.0, -414.0, -1885.0], [1559.0, 435.0, -354.0], [-288.0, 334.0, 709.0], [-550.0, 512.0, -226.0], [220.0, 203.0, -311.0], [140.0, 1084.0, -667.0]],
 "work": [[-0.4], [16.1], [1.5], [2.7], [6.5], [17.9], [-0.6], [6.4], [6.7], [21.4], [0.9], [1.5], [1.6], [0.0], [0.9], [2.9], [12.6], [2.6], [2.3], [-0.4], [0.0], [0.2]]}

Sum of the work: 103.1 kJ/mol. Energy above the relaxed shape: 103.5 kJ/mol

# [N-]=[N+]=NCS

{"atoms": ["N", "N", "N", "C", "S", "H", "H", "H"],
 "positions": [[-0.0834, -0.2378, -0.0336], [-0.0741, -0.1339, -0.0495], [-0.0799, -0.016, -0.076], [0.0449, 0.0564, -0.0368], [0.0631, 0.053, 0.1542], [0.1345, 0.012, -0.0727], [0.033, 0.1527, -0.0604], [-0.0361, 0.1262, 0.172]],
 "displacements": [[0.0047, 0.0089, -0.0043], [0.0023, 0.0022, 0.0008], [-0.0041, -0.0003, 0.0024], [0.0017, 0.0009, -0.0057], [-0.0071, 0.003, 0.0063], [0.0005, -0.0024, 0.0025], [0.0016, -0.0053, 0.0038], [0.0025, 0.0056, -0.0085]],
 "forces": [[-787.0, -11118.0, 1915.0], [603.0, 8617.0, -1586.0], [1164.0, 2903.0, -403.0], [-1370.0, -3411.0, 2808.0], [2453.0, -1676.0, -1595.0], [627.0, -310.0, -475.0], [-298.0, 3259.0, -1127.0], [-2392.0, 1737.0, 461.0]],
 "work": [[55.4], [-9.5], [3.3], [10.7], [16.2], [0.1], [11.0], [0.1]]}

Sum of the work: 87.3 kJ/mol. Energy above the relaxed shape: 84.2 kJ/mol

# Cc1ccc(/C=C\OCCN)cc1

{"atoms": ["C", "C", "C", "C", "C", "C", "C", "O", "C", "C", "N", "C", "C", "H", "H", "H", "H", "H", "H", "H", "H", "H", "H", "H", "H", "H", "H", "H"],
 "positions": [[-0.3207, -0.3072, 0.065], [-0.186, -0.2383, 0.0599], [-0.0719, -0.3002, 0.0325], [0.0463, -0.2335, 0.0341], [0.0579, -0.0958, 0.0525], [0.1967, -0.0362, 0.0449], [0.2096, 0.101, 0.0494], [0.1289, 0.1991, 0.063], [0.1581, 0.3219, -0.0079], [0.1374, 0.2875, -0.1545], [-0.0067, 0.273, -0.1787], [-0.0613, -0.0382, 0.0853], [-0.1824, -0.1028, 0.0771], [-0.3203, -0.378, -0.0155], [-0.4016, -0.231, 0.0501], [-0.3294, -0.362, 0.1589], [-0.0724, -0.4044, 0.0096], [0.1409, -0.2903, 0.0075], [0.2686, -0.1018, 0.0431], [0.3218, 0.1323, 0.035], [0.0819, 0.3884, 0.0359], [0.2585, 0.3365, 0.0119], [0.1611, 0.39, -0.2007], [0.2069, 0.2218, -0.1896], [-0.0262, 0.1769, -0.1251], [-0.0257, 0.2491, -0.2767], [-0.0605, 0.0865, 0.1066], [-0.2729, -0.043, 0.11]],
 "displacements": [[0.0009, 0.001, 0.0007], [0.0045, -0.0032, -0.0008], [-0.0005, 0.0023, -0.001], [-0.0036, 0.0019, 0.0018], [0.0005, 0.002, -0.0053], [0.0083, -0.0029, -0.006], [-0.0079, 0.0035, 0.0004], [0.0042, 0.0033, 0.0006], [0.0017, 0.006, -0.0001], [0.0051, -0.0111, 0.0015], [0.0016, 0.0056, -0.0004], [0.0007, -0.0079, -0.001], [0.0008, -0.0043, -0.0101], [0.0067, 0.005, -0.0009], [0.0034, 0.0084, -0.0016], [0.0055, -0.0023, -0.0006], [0.0014, 0.0044, -0.0029], [-0.0001, -0.0006, -0.0029], [-0.0053, -0.0026, -0.0008], [0.0017, 0.0006, -0.0042], [-0.008, -0.0032, 0.0032], [-0.0018, -0.0073, 0.0], [0.005, -0.0026, 0.0053], [0.0056, -0.0006, 0.0047], [0.0054, -0.0044, 0.0051], [0.0003, -0.0024, -0.0001], [-0.0006, 0.0114, -0.002], [0.0012, 0.001, 0.0008]],
 "forces": [[374.0, 779.0, -64.0], [-3653.0, 917.0, 135.0], [1508.0, -1929.0, -297.0], [3067.0, -611.0, -1198.0], [1827.0, -1296.0, 320.0], [-7137.0, 4991.0, 693.0], [5949.0, -2961.0, -1008.0], [-2822.0, 811.0, 1082.0], [-2115.0, -2445.0, -394.0], [-1851.0, 6138.0, 284.0], [-23.0, -3814.0, 1354.0], [-310.0, 5906.0, 141.0], [-1073.0, 1779.0, 1798.0], [-455.0, -504.0, -413.0], [584.0, -917.0, 309.0], [-332.0, 146.0, -46.0], [58.0, -611.0, -9.0], [-1186.0, 610.0, 388.0], [4041.0, -2712.0, -238.0], [-1687.0, -216.0, 303.0], [801.0, 186.0, -607.0], [1942.0, 1200.0, 432.0], [76.0, -1281.0, 71.0], [1474.0, -2204.0, -844.0], [-133.0, 2447.0, -1436.0], [255.0, 155.0, 419.0], [-168.0, -3620.0, -482.0], [986.0, -942.0, -691.0]],
 "work": [[-0.5], [9.7], [2.4], [7.2], [1.7], [38.9], [28.9], [4.3], [9.1], [38.6], [11.0], [23.5], [13.3], [2.6], [3.1], [1.1], [1.3], [0.7], [7.1], [2.1], [4.5], [6.1], [-2.0], [-2.8], [9.4], [0.2], [20.1], [0.2]]}

Sum of the work: 241.6 kJ/mol. Energy above the relaxed shape: 247.8 kJ/mol

# O=C(OCO)OCCCO

{"atoms": ["O", "C", "O", "C", "O", "O", "C", "C", "C", "O", "H", "H", "H", "H", "H", "H", "H", "H", "H", "H"],
 "positions": [[-0.0106, 0.1749, -0.0544], [-0.0096, 0.1142, 0.0492], [0.0508, 0.1525, 0.1615], [0.1226, 0.283, 0.1484], [0.0319, 0.3871, 0.1273], [-0.0621, -0.001, 0.0696], [-0.1304, -0.0607, -0.0438], [-0.0303, -0.1275, -0.1353], [0.0332, -0.2484, -0.0684], [-0.0714, -0.3441, -0.0341], [0.1673, 0.2968, 0.242], [0.1885, 0.2746, 0.0626], [-0.001, 0.3758, 0.0392], [-0.2039, -0.1312, 0.0017], [-0.1796, 0.0202, -0.0964], [0.0406, -0.0628, -0.1712], [-0.0934, -0.1675, -0.2207], [0.11, -0.294, -0.1331], [0.0827, -0.216, 0.0278], [-0.0335, -0.4143, 0.0221]],
 "displacements": [[-0.0014, -0.0023, -0.0003], [-0.0029, -0.0002, -0.0001], [-0.0022, -0.0019, 0.0001], [0.0031, 0.0017, 0.0009], [0.0009, 0.0017, -0.002], [0.0004, 0.0027, -0.0009], [0.001, -0.0003, -0.0007], [0.0045, 0.0054, -0.0012], [0.0012, 0.002, -0.0022], [-0.0014, -0.0003, -0.0012], [-0.0025, 0.0012, -0.0003], [-0.0019, 0.002, -0.0026], [0.0012, -0.0021, -0.0001], [-0.0013, -0.0016, 0.0011], [0.0038, 0.0012, -0.0005], [0.0, 0.0003, -0.0007], [-0.0028, 0.0017, 0.0], [0.005, 0.0015, 0.0006], [-0.0014, 0.0008, 0.0041], [-0.0014, -0.0019, 0.0]],
 "forces": [[21.0, 814.0, -797.0], [1006.0, 795.0, 456.0], [803.0, 1252.0, 151.0], [-2210.0, -544.0, -1520.0], [690.0, -296.0, 1020.0], [-1060.0, -1944.0, 365.0], [-162.0, 114.0, 433.0], [-2958.0, -2981.0, 249.0], [333.0, -295.0, 1317.0], [787.0, 137.0, -94.0], [709.0, 97.0, 1029.0], [303.0, -182.0, 189.0], [-285.0, -86.0, -787.0], [730.0, 513.0, -505.0], [-260.0, -33.0, -52.0], [1587.0, 1594.0, -801.0], [829.0, 490.0, 639.0], [-365.0, 88.0, 168.0], [-317.0, -244.0, -939.0], [-182.0, 708.0, -518.0]],
 "work": [[0.8], [1.6], [2.1], [4.6], [1.0], [3.0], [0.2], [14.9], [1.5], [0.5], [1.0], [0.7], [0.0], [1.2], [0.5], [-0.5], [0.7], [0.8], [1.8], [0.5]]}

Sum of the work: 36.9 kJ/mol. Energy above the relaxed shape: 36.7 kJ/mol

# C=COC(=O)CCN

{"atoms": ["C", "C", "O", "C", "O", "C", "C", "N", "H", "H", "H", "H", "H", "H", "H", "H", "H"],
 "positions": [[0.2808, 0.2351, 0.0865], [0.1652, 0.1468, 0.0983], [0.1259, 0.0688, -0.0009], [0.013, 0.0095, 0.0251], [-0.0384, -0.0029, 0.1245], [-0.0151, -0.0772, -0.0944], [-0.1483, -0.1559, -0.0875], [-0.2666, -0.0856, -0.0583], [0.3316, 0.2342, -0.0125], [0.3167, 0.2801, 0.1772], [0.113, 0.1395, 0.2042], [-0.0366, -0.0149, -0.1791], [0.063, -0.1316, -0.1244], [-0.1277, -0.2288, 0.0088], [-0.1525, -0.2352, -0.1749], [-0.261, -0.0438, 0.0427], [-0.3534, -0.1279, -0.0626]],
 "displacements": [[0.0006, 0.0109, -0.0041], [-0.0066, -0.0033, -0.0095], [0.0007, -0.0036, -0.0043], [-0.0014, 0.0121, -0.0011], [0.0053, 0.0028, -0.0069], [0.0077, 0.0022, 0.003], [-0.0008, 0.0075, -0.0097], [-0.003, -0.0085, -0.0005], [-0.0017, 0.0088, -0.0091], [0.0005, -0.0046, 0.0051], [-0.0008, -0.0043, 0.0057], [0.0013, -0.0074, -0.0011], [0.0001, 0.0094, 0.0004], [0.003, 0.0048, 0.0043], [0.0112, -0.0132, -0.0068], [-0.0019, -0.0072, 0.008], [-0.0048, 0.0038, -0.0006]],
 "forces": [[-3719.0, -3700.0, -945.0], [4598.0, 4506.0, 3870.0], [1381.0, 1790.0, -614.0], [1533.0, -3765.0, -6995.0], [-3830.0, 282.0, 6987.0], [-5414.0, 2380.0, -566.0], [2160.0, -5193.0, 2428.0], [1066.0, 3935.0, 2290.0], [-182.0, 326.0, 1073.0], [62.0, 298.0, -169.0], [923.0, -46.0, -2585.0], [353.0, 992.0, -545.0], [2907.0, -2290.0, -551.0], [-259.0, 950.0, -2003.0], [-274.0, 1974.0, 1372.0], [38.0, -994.0, -2562.0], [-1343.0, -1445.0, -486.0]],
 "work": [[19.3], [41.0], [1.4], [20.0], [33.9], [19.1], [32.1], [18.9], [3.3], [1.1], [7.6], [3.1], [10.7], [2.4], [19.2], [6.7], [-0.6]]}

Sum of the work: 239.3 kJ/mol. Energy above the relaxed shape: 244.5 kJ/mol

# CC(=O)OC[C@@H](CO)c1ccco1

{"atoms": ["C", "C", "O", "O", "C", "C", "C", "O", "C", "C", "C", "C", "O", "H", "H", "H", "H", "H", "H", "H", "H", "H", "H", "H", "H"],
 "positions": [[-0.1803, -0.2659, 0.1165], [-0.0661, -0.2287, 0.0254], [-0.0475, -0.2818, -0.0813], [0.0141, -0.1365, 0.0774], [0.1284, -0.0935, -0.0042], [0.099, 0.0342, -0.0805], [-0.0093, 0.0072, -0.1823], [0.028, -0.0882, -0.2787], [0.0623, 0.1495, 0.0046], [-0.0429, 0.1779, 0.0853], [-0.0166, 0.3067, 0.1365], [0.1035, 0.3482, 0.0929], [0.1526, 0.2537, 0.0094], [-0.2422, -0.1791, 0.1395], [-0.1389, -0.303, 0.2126], [-0.2356, -0.3449, 0.0725], [0.1572, -0.1724, -0.0658], [0.2027, -0.0749, 0.0733], [0.196, 0.0551, -0.1287], [-0.021, 0.1008, -0.2479], [-0.109, -0.0147, -0.1429], [0.0084, -0.174, -0.2373], [-0.1261, 0.1123, 0.0999], [-0.0827, 0.3618, 0.2069], [0.1601, 0.437, 0.1066]],
 "displacements": [[-0.0025, 0.0005, 0.0005], [-0.0003, 0.002, 0.0022], [0.0001, -0.0008, 0.0039], [0.0023, -0.0012, 0.0012], [0.0016, -0.0001, -0.0043], [0.0002, 0.0015, -0.0002], [-0.0017, -0.0039, 0.0062], [-0.001, 0.0007, 0.0017], [-0.0008, 0.0008, -0.0017], [0.0007, -0.0001, 0.0002], [0.002, -0.0008, -0.0045], [0.0023, 0.0013, 0.0011], [0.0, 0.002, 0.0], [-0.0035, -0.001, 0.0046], [-0.0015, -0.0035, 0.0012], [0.0027, -0.0004, 0.0012], [-0.0007, 0.002, -0.0005], [-0.0012, -0.0005, -0.0011], [0.0038, -0.0024, 0.0025], [-0.0019, -0.0031, -0.0035], [-0.0049, -0.004, -0.0011], [-0.0018, -0.0001, 0.0017], [0.0027, -0.0024, -0.0023], [-0.0015, -0.0015, -0.0015], [-0.001, 0.0019, 0.002]],
 "forces": [[958.0, 447.0, 1066.0], [-220.0, -370.0, 297.0], [22.0, -75.0, -508.0], [111.0, 393.0, -212.0], [-636.0, 1049.0, 2301.0], [235.0, -646.0, 167.0], [-170.0, 2098.0, -2684.0], [-72.0, -974.0, 524.0], [662.0, 497.0, 382.0], [317.0, -338.0, -736.0], [-1647.0, 1242.0, 2092.0], [-417.0, -598.0, -460.0], [404.0, -608.0, -475.0], [29.0, -117.0, -103.0], [-184.0, 323.0, -522.0], [-560.0, -462.0, -461.0], [429.0, -1117.0, -1053.0], [177.0, -22.0, -228.0], [-542.0, 174.0, -211.0], [-26.0, -918.0, 1234.0], [236.0, 27.0, 431.0], [181.0, 110.0, -341.0], [-258.0, 54.0, 185.0], [695.0, -452.0, -694.0], [276.0, 284.0, 10.0]],
 "work": [[0.8], [0.0], [1.0], [0.2], [5.5], [0.5], [12.3], [-0.1], [0.4], [-0.1], [6.9], [1.1], [0.6], [0.2], [0.7], [0.9], [1.0], [0.0], [1.5], [0.7], [0.9], [0.5], [0.6], [-0.3], [-0.1]]}

Sum of the work: 35.6 kJ/mol. Energy above the relaxed shape: 35.9 kJ/mol